Calculated conformers (isolated molecules, atoms numbered as in the SMILES, hydrogens last, ±0.1 kcal/mol)

**C1C[C@H]2CCC[C@H]2[C@H](CO[C@H]2CCC[C@H]3CCC[C@@H]4CC[C@@H]4[C@@H]32)C1**

{"conformer": "1", "shape": "C7-C8-C9-O10 173°; C8-C9-O10-C11 171°; C9-O10-C11-C12 71°", "relative_energy_kcal_per_mol": 0.00}
{"conformer": "2", "shape": "C7-C8-C9-O10 173°; C8-C9-O10-C11 174°; C9-O10-C11-C12 74°", "relative_energy_kcal_per_mol": 0.08}
{"conformer": "3", "shape": "C7-C8-C9-O10 56°; C8-C9-O10-C11 70°; C9-O10-C11-C12 63°", "relative_energy_kcal_per_mol": 1.33}
{"conformer": "4", "shape": "C7-C8-C9-O10 180°; C8-C9-O10-C11 -96°; C9-O10-C11-C12 79°", "relative_energy_kcal_per_mol": 2.17}
{"conformer": "5", "shape": "C7-C8-C9-O10 -63°; C8-C9-O10-C11 173°; C9-O10-C11-C12 -71°", "relative_energy_kcal_per_mol": 2.56}

**C1C[C@H]2CCC[C@@H]2[C@H](CO[C@@H]2CCC[C@H]3CCC[C@H]4CC[C@H]4[C@@H]32)C1**

{"conformer": "1", "shape": "C7-C8-C9-O10 -56°; C8-C9-O10-C11 -153°; C9-O10-C11-C12 -68°", "relative_energy_kcal_per_mol": 0.00}
{"conformer": "2", "shape": "C7-C8-C9-O10 -178°; C8-C9-O10-C11 172°; C9-O10-C11-C12 -80°; C4 on C3 equatorial; C6 on C7 equatorial; C9 on C8 axial; O10 on C11 axial; C16 on C15 equatorial; C22 on C23 equatorial", "relative_energy_kcal_per_mol": 0.73}
{"conformer": "3", "shape": "C7-C8-C9-O10 -180°; C8-C9-O10-C11 176°; C9-O10-C11-C12 -85°", "relative_energy_kcal_per_mol": 1.65}
{"conformer": "4", "shape": "C7-C8-C9-O10 174°; C8-C9-O10-C11 173°; C9-O10-C11-C12 -144°; C4 on C3 equatorial; C6 on C7 equatorial; C9 on C8 axial; O10 on C11 axial; C16 on C15 equatorial; C22 on C23 equatorial", "relative_energy_kcal_per_mol": 2.42}

**C=C(CO/C=C/OC(F)(F)F)S(C)(=O)=O**

{"conformer": "1", "shape": "C1-C2-C3-O4 115°; C2-C3-O4-C5 178°; C3-O4-C5-C6 -2°; C5-C6-O7-C8 -123°; C6-O7-C8-F9 -177°", "relative_energy_kcal_per_mol": 0.00}
{"conformer": "2", "shape": "C1-C2-C3-O4 127°; C2-C3-O4-C5 -73°; C3-O4-C5-C6 -1°; C5-C6-O7-C8 -119°; C6-O7-C8-F9 -177°", "relative_energy_kcal_per_mol": 0.44}
{"conformer": "3", "shape": "C1-C2-C3-O4 127°; C2-C3-O4-C5 -73°; C3-O4-C5-C6 -1°; C5-C6-O7-C8 -124°; C6-O7-C8-F9 -58°", "relative_energy_kcal_per_mol": 0.46}
{"conformer": "4", "shape": "C1-C2-C3-O4 116°; C2-C3-O4-C5 -66°; C3-O4-C5-C6 160°; C5-C6-O7-C8 124°; C6-O7-C8-F9 -63°", "relative_energy_kcal_per_mol": 0.77}
{"conformer": "5", "shape": "C1-C2-C3-O4 127°; C2-C3-O4-C5 -77°; C3-O4-C5-C6 5°; C5-C6-O7-C8 124°; C6-O7-C8-F9 -63°", "relative_energy_kcal_per_mol": 0.91}